Bond dissociation enthalpies of C=CC(OCC=CNC(C)=O)C(C)=O, computed (gas phase, 298.15 K, from a machine-learned potential, ±0.6 kcal/mol)

bond: radicals formed | bond dissociation enthalpy (kcal/mol)
C-N: [CH]=CCOC(C=C)C(C)=O + CC([NH])=O | 114.6
C-H: C=CC(OC[C]=CNC(C)=O)C(C)=O + [H] (hydrogen atom) | 113.6
C-H: C=CC(OCC=[C]NC(C)=O)C(C)=O + [H] (hydrogen atom) | 113.2
C-H: [CH]=CC(OCC=CNC(C)=O)C(C)=O + [H] (hydrogen atom) | 111.8
C-H: C=[C]C(OCC=CNC(C)=O)C(C)=O + [H] (hydrogen atom) | 110.3
C-C: [CH2]OC(C=C)C(C)=O + [CH]=CNC(C)=O | 102.8
N-H: C=CC(OCC=C[N]C(C)=O)C(C)=O + [H] (hydrogen atom) | 98.9
C-H: [CH2]C(=O)NC=CCOC(C=C)C(C)=O + [H] (hydrogen atom) | 97.6
C-H: [CH2]C(=O)C(C=C)OCC=CNC(C)=O + [H] (hydrogen atom) | 96.1
C-C: C=CC(OCC=CN[C]=O)C(C)=O + [CH3] (methyl radical) | 90.1
C-C: C=CC([C]=O)OCC=CNC(C)=O + [CH3] (methyl radical) | 87.2
C-C: [CH]=C (vinyl radical) + CC(=O)[CH]OCC=CNC(C)=O | 87.1
C-N: C=CC(OCC=C[NH])C(C)=O + C[C]=O (acetyl radical) | 86.4
C-H: C=CC(O[CH]C=CNC(C)=O)C(C)=O + [H] (hydrogen atom) | 80.8
C-H: C=C[C](OCC=CNC(C)=O)C(C)=O + [H] (hydrogen atom) | 75.8
C-O: C=CC([O])C(C)=O + [CH2]C=CNC(C)=O | 71.1
C-C: C=C[CH]OCC=CNC(C)=O + C[C]=O (acetyl radical) | 68.7
C-O: C=C[CH]C(C)=O + CC(=O)NC=CC[O] | 67.1